## Vibrations (computed, isolated molecules, harmonic)

### N#C/C=C/C=N/[C@H]1CO1, C6H6N2O

Frequencies (harmonic, cm-1): 68, 89, 101, 180, 199, 257, 349, 406, 471, 520, 546, 675, 809, 841, 878, 962, 995, 1004, 1023, 1097, 1120, 1156, 1174, 1191, 1266, 1288, 1318, 1383, 1407, 1525, 1655, 1688, 2276, 3087, 3116, 3173, 3188, 3203, 3218
Zero-point energy: 69.9 kcal/mol
Entropy at 298.15 K (vibrations below 60 cm^-1 counted as 60): 387.8 J/(mol K)
Rotational constants (GHz): 8.720, 0.551, 0.537

### N#C/C=C/C=N\[C@H]1CO1, C6H6N2O

Frequencies (harmonic, cm-1): 48, 90, 119, 135, 222, 295, 325, 392, 466, 551, 576, 722, 794, 840, 856, 960, 970, 1000, 1014, 1080, 1117, 1146, 1157, 1175, 1270, 1293, 1323, 1401, 1441, 1528, 1647, 1696, 2275, 3103, 3120, 3158, 3181, 3220, 3243
Zero-point energy: 70.0 kcal/mol
Entropy at 298.15 K (vibrations below 60 cm^-1 counted as 60): 388.9 J/(mol K)
Rotational constants (GHz): 4.172, 0.758, 0.663

### N#C/C=C\C=N/[C@H]1CO1, C6H6N2O

Frequencies (harmonic, cm-1): 40, 61, 116, 180, 233, 308, 328, 396, 481, 593, 648, 730, 778, 804, 851, 926, 963, 976, 1001, 1079, 1116, 1125, 1154, 1174, 1237, 1291, 1384, 1412, 1452, 1528, 1630, 1693, 2273, 3120, 3123, 3156, 3206, 3220, 3247
Zero-point energy: 70.1 kcal/mol
Entropy at 298.15 K (vibrations below 60 cm^-1 counted as 60): 387.2 J/(mol K)
Rotational constants (GHz): 5.393, 0.762, 0.700